Bonds broken and formed, calculated (isolated molecules, 298.15 K, bond dissociation enthalpies in kJ/mol, from a machine-learned potential, ±2 kJ/mol):

CCC(=O)c1cccc(CO)c1 + Cl -> CCl + CC(=O)c1cccc(CO)c1; broken C-C in CCC(=O)c1cccc(CO)c1 354, Cl-H in Cl 431; formed C-Cl in CCl 350, C-H in CC(=O)c1cccc(CO)c1 404; ΔH 785 - 754 = 31 kJ/mol

COc1cccc(C(=O)OCBr)c1 + ClCl -> COc1ccc(Cl)c(C(=O)OCBr)c1 + Cl; broken C-H in COc1cccc(C(=O)OCBr)c1 480, Cl-Cl in ClCl 242; formed C-Cl in COc1ccc(Cl)c(C(=O)OCBr)c1 382, H-Cl in Cl 431; ΔH 722 - 813 = -91 kJ/mol